Conformers (calculated, isolated molecules, atoms numbered as in the SMILES, hydrogens last, ±0.4 kJ/mol):

**CC(C)c1cc([SiH3])no1**

conformer	shape	energy above the lowest (kJ/mol)
1	C1-C2-C4-C5 118°	0.00
2	C1-C2-C4-C5 62°	3.11

**CC[C@@H]1CCC=C[C@@H]1Cc1ccccc1**

conformer	shape	energy above the lowest (kJ/mol)
1	C1-C2-C3-C4 -178°; C7-C8-C9-C10 60°; C8-C9-C10-C11 78°	0.00
2	C1-C2-C3-C4 -57°; C7-C8-C9-C10 178°; C8-C9-C10-C11 -58°	1.76
3	C1-C2-C3-C4 -73°; C7-C8-C9-C10 59°; C8-C9-C10-C11 -100°	1.81
4	C1-C2-C3-C4 -170°; C7-C8-C9-C10 149°; C8-C9-C10-C11 -60°	6.22
5	C1-C2-C3-C4 -174°; C7-C8-C9-C10 -67°; C8-C9-C10-C11 -111°	6.49

**CC[C@@H]1CCC=C[C@H]1Cc1ccccc1**

conformer	shape	energy above the lowest (kJ/mol)
1	C1-C2-C3-C4 -57°; C7-C8-C9-C10 -172°; C8-C9-C10-C11 71°	0.00
2	C1-C2-C3-C4 -70°; C7-C8-C9-C10 -66°; C8-C9-C10-C11 -73°	1.17
3	C1-C2-C3-C4 -57°; C7-C8-C9-C10 -60°; C8-C9-C10-C11 -80°	1.61
4	C1-C2-C3-C4 -72°; C7-C8-C9-C10 73°; C8-C9-C10-C11 -79°	1.64
5	C1-C2-C3-C4 -164°; C7-C8-C9-C10 -60°; C8-C9-C10-C11 -80°	2.28

**CN(C)c1cc(Br)cnc1Br**

conformer	shape	energy above the lowest (kJ/mol)
1	C1-N2-C4-C5 111°	0.00
2	C1-N2-C4-C5 113°	13.23

19
CN(C)c1cc(Br)cnc1Br conformer 1, 0.00 kJ/mol
C -1.8656 -1.1041 -0.6413
N -1.2685 -0.0595 0.1861
C -1.7980 1.2436 -0.1688
C 0.1264 -0.1323 0.3020
C 0.9799 0.8115 -0.2691
C 2.3510 0.6912 -0.0901
Br 3.5151 1.9629 -0.8505
C 2.8628 -0.3650 0.6394
N 2.0557 -1.2680 1.2054
C 0.7573 -1.1447 1.0563
Br -0.2865 -2.4098 2.0036
H -1.4447 -2.0730 -0.3960
H -2.9370 -1.1357 -0.4517
H -1.7010 -0.9046 -1.7076
H -1.3796 2.0063 0.4839
H -1.6003 1.5183 -1.2140
H -2.8767 1.2206 -0.0281
H 0.5847 1.6294 -0.8516
H 3.9251 -0.4871 0.7921

19
CN(C)c1cc(Br)cnc1Br conformer 2, 13.23 kJ/mol
C -1.7558 -1.4112 0.2071
N -1.0856 -0.1703 0.5693
C -1.0385 0.0612 2.0059
C 0.1138 0.1082 -0.1348
C 0.1050 1.1956 -1.0058
C 1.2478 1.5152 -1.7225
Br 1.2597 2.9776 -2.9079
C 2.3887 0.7459 -1.5620
N 2.4173 -0.2982 -0.7321
C 1.3278 -0.5966 -0.0539
Br 1.4972 -2.0985 1.0909
H -1.7640 -1.5144 -0.8761
H -1.2917 -2.3018 0.6421
H -2.7876 -1.3557 0.5530
H -0.5428 1.0095 2.2032
H -2.0617 0.1273 2.3750
H -0.5207 -0.7290 2.5588
H -0.8050 1.7693 -1.1042
H 3.2962 0.9659 -2.1062

**CN(c1ccc(NN)c2nc(C#N)[nH]c12)[C@@H]1CCCS[C@@H]1Cl**

conformer	shape	energy above the lowest (kJ/mol)
1	C1-N2-C3-C4 42°; C5-C6-N7-N8 24°; C6-N7-N8-H29 96°; C1-N2-C16-C17 -153°; N2 on C16 equatorial; Cl22 on C21 axial	0.00
2	C1-N2-C3-C4 55°; C5-C6-N7-N8 23°; C6-N7-N8-H29 95°; C1-N2-C16-C17 -176°; N2 on C16 equatorial; Cl22 on C21 axial	3.58
3	C1-N2-C3-C4 39°; C5-C6-N7-N8 146°; C6-N7-N8-H29 -36°; C1-N2-C16-C17 -154°; N2 on C16 equatorial; Cl22 on C21 axial	4.21
4	C1-N2-C3-C4 -65°; C5-C6-N7-N8 147°; C6-N7-N8-H29 -38°; C1-N2-C16-C17 -49°; N2 on C16 equatorial; Cl22 on C21 axial	6.27
5	C1-N2-C3-C4 37°; C5-C6-N7-N8 -144°; C6-N7-N8-H29 -78°; C1-N2-C16-C17 47°; N2 on C16 equatorial; Cl22 on C21 axial	12.49